Bonds broken and formed (computed, isolated molecules, 298.15 K, bond dissociation enthalpies in kJ/mol, ±2 kJ/mol)

CC1CCCCCS1 + ammonia, N → methylamine, CN + C1CCCSCC1; broken C-C in CC1CCCCCS1 340.5, N-H in ammonia, N 448.6; formed C-N in methylamine, CN 352.4, C-H in C1CCCSCC1 382.5; ΔH 789.1 - 734.9 = 54.2 kJ/mol

CC1CCCCS1 + hydrogen peroxide, OO → water, O + CC1CCCC(O)S1; broken H-C in CC1CCCCS1 390.1, O-O in hydrogen peroxide, OO 209.5; formed H-O in water, O 496.4, C-O in CC1CCCC(O)S1 379.9; ΔH 599.6 - 876.3 = -276.7 kJ/mol